# Proton affinities, computed (isolated molecules, 298.15 K, ±0.5 kcal/mol)

## C#CC1CCN(CO)C(=O)C1

ion formed: atom | proton affinity (kcal/mol)
- C#CC1CCN(CO)C(=[OH+])C1: O | 216.9

## C#CC1CCN(Cc2ccccc2)C(=O)C1

- C#CC1CCN(Cc2ccccc2)C(=[OH+])C1: O | 223.0

## C#CC1CCN(Cl)C(=O)C1

- C#CC1CCN(Cl)C(=[OH+])C1: O | 212.9

## C#CC1CCN(F)C(=O)C1

- C#CC1CCN(F)C(=[OH+])C1: O | 210.1

## C#CC1CCN(N)C(=O)C1

- C#CC1CCN(N)C(=[OH+])C1: O | 222.0
- C#CC1CCN([NH3+])C(=O)C1: N | 213.0

## C#CC1CCN(NC(C)=O)C(=O)C1

- C#CC1CCN(NC(C)=O)C(=[OH+])C1: O | 218.4
- C#CC1CCN(NC(C)=[OH+])C(=O)C1: O | 214.7

## C#CC1CCN(OC(C)=O)C(=O)C1

- C#CC1CCN(OC(C)=O)C(=[OH+])C1: O | 215.6

## C#CC1CCN(S)C(=O)C1

- C#CC1CCN(S)C(=[OH+])C1: O | 217.5

## C#CC1CCN(SC)C(=O)C1

- C#CC1CCN(SC)C(=[OH+])C1: O | 220.8
- C#CC1CCN([SH+]C)C(=O)C1: S | 198.7

## C#CN1CCC(C(=O)O)CC1=O

- C#CN1CCC(C(=O)O)CC1=[OH+]: O | 215.6
- C#CN1CCC(C(O)=[OH+])CC1=O: O | 197.7

## C#CN1CCC(C(=O)OC)CC1=O

- C#CN1CCC(C(=O)OC)CC1=[OH+]: O | 215.2
- C#CN1CCC(C(=[OH+])OC)CC1=O: O | 202.8

## C#CN1CCC(C(C)(C)C)CC1=O

- C#CN1CCC(C(C)(C)C)CC1=[OH+]: O | 217.4